# Conformers, computed (gas phase, atoms numbered as in the SMILES, hydrogens last, ±0.1 kcal/mol)

## CBc1ccco1

| conformer | shape | ΔE (kcal/mol) |
| --- | --- | --- |
| 1 | C1-B2-C3-C4 180° | 0.00 |
| 2 | C1-B2-C3-C4 0° | 1.49 |

## CC#CBCB(O)O

| conformer | shape | ΔE (kcal/mol) |
| --- | --- | --- |
| 1 | C3-B4-C5-B6 -65°; B4-C5-B6-O7 -131°; C5-B6-O7-H15 -180°; C5-B6-O8-H16 -6° | 0.00 |
| 2 | C3-B4-C5-B6 -107°; B4-C5-B6-O7 -60°; C5-B6-O7-H15 2°; C5-B6-O8-H16 -179° | 1.71 |
| 3 | C3-B4-C5-B6 -66°; B4-C5-B6-O7 -132°; C5-B6-O7-H15 1°; C5-B6-O8-H16 -6° | 1.89 |